Bond lengths and angles (calculated, isolated molecules, atoms numbered as in the SMILES, hydrogens last):

**FC(F)(F)O/C(=C/c1nccnn1)c1cnsn1**

bond: length (Å)
- F1-C2: 1.328
- C2-F3: 1.317
- C2-F4: 1.331
- C2-O5: 1.355
- O5-C6: 1.387
- C6=C7: 1.336
- C7-C8: 1.467
- C8:N9: 1.343
- N9:C10: 1.322
- C10:C11: 1.392
- C11:N12: 1.329
- N12:N13: 1.326
- C6-C14: 1.469
- C14:C15: 1.419
- C15:N16: 1.320
- N16:S17: 1.626
- S17:N18: 1.621
- N13:C8: 1.338
- N18:C14: 1.324

angle: value (degrees)
- F1-C2-F3: 108.8
- F1-C2-F4: 107.8
- F1-C2-O5: 112.4
- F3-C2-F4: 108.4
- F3-C2-O5: 106.9
- F4-C2-O5: 112.4
- C2-O5-C6: 120.6
- O5-C6-C7: 125.1
- O5-C6-C14: 108.6
- C7-C6-C14: 126.3
- C6-C7-C8: 123.5
- C7-C8-N9: 116.0
- C7-C8-N13: 118.0
- N9-C8-N13: 125.9

**FC(F)(F)O/C(=C/c1nccnn1)c1nnon1**

bond: length (Å)
- F1-C2: 1.314
- C2-F3: 1.327
- C2-F4: 1.330
- C2-O5: 1.359
- O5-C6: 1.379
- C6=C7: 1.337
- C7-C8: 1.464
- C8:N9: 1.343
- N9:C10: 1.320
- C10:C11: 1.394
- C11:N12: 1.327
- N12:N13: 1.328
- C6-C14: 1.467
- C14:N15: 1.383
- N15:N16: 1.250
- N16:O17: 1.400
- O17:N18: 1.350
- N13:C8: 1.338
- N18:C14: 1.297

angle: value (degrees)
- F1-C2-F3: 109.0
- F1-C2-F4: 108.6
- F1-C2-O5: 106.9
- F3-C2-F4: 107.9
- F3-C2-O5: 112.3
- F4-C2-O5: 112.1
- C2-O5-C6: 120.4
- O5-C6-C7: 125.8
- O5-C6-C14: 108.6
- C7-C6-C14: 125.5
- C6-C7-C8: 124.6
- C7-C8-N9: 119.9
- C7-C8-N13: 114.1
- N9-C8-N13: 126.0

**FC(F)(F)O/C(=N/c1ccco1)c1ccccc1**

bond: length (Å)
- F1-C2: 1.322
- C2-F3: 1.324
- C2-F4: 1.324
- C2-O5: 1.365
- O5-C6: 1.382
- C6=N7: 1.264
- N7-C8: 1.376
- C8:C9: 1.360
- C9:C10: 1.430
- C10:C11: 1.355
- C11:O12: 1.362
- C6-C13: 1.477
- C13:C14: 1.395
- C14:C15: 1.387
- C15:C16: 1.392
- C16:C17: 1.390
- C17:C18: 1.389
- O12:C8: 1.363
- C18:C13: 1.394

angle: value (degrees)
- F1-C2-F3: 108.9
- F1-C2-F4: 108.2
- F1-C2-O5: 112.7
- F3-C2-F4: 108.2
- F3-C2-O5: 112.6
- F4-C2-O5: 106.0
- C2-O5-C6: 120.0
- O5-C6-N7: 119.1
- O5-C6-C13: 109.3
- N7-C6-C13: 131.5
- C6-N7-C8: 123.6
- N7-C8-C9: 129.5
- N7-C8-O12: 120.0
- C9-C8-O12: 110.5

**FC(F)(F)O[C@@H](CCc1nnsn1)[C@@H]1CCN1**

bond: length (Å)
- F1-C2: 1.333
- C2-F3: 1.325
- C2-F4: 1.342
- C2-O5: 1.336
- O5-C6: 1.452
- C6-C7: 1.516
- C7-C8: 1.528
- C8-C9: 1.493
- C9:N10: 1.373
- N10:N11: 1.294
- N11:S12: 1.654
- S12:N13: 1.617
- C6-C14: 1.512
- C14-C15: 1.543
- C15-C16: 1.538
- C16-N17: 1.480
- N13:C9: 1.320
- N17-C14: 1.479

angle: value (degrees)
- F1-C2-F3: 108.3
- F1-C2-F4: 106.9
- F1-C2-O5: 113.3
- F3-C2-F4: 107.2
- F3-C2-O5: 108.0
- F4-C2-O5: 112.8
- C2-O5-C6: 119.1
- O5-C6-C7: 104.5
- O5-C6-C14: 112.3
- C7-C6-C14: 111.8
- C6-C7-C8: 112.9
- C7-C8-C9: 111.6
- C8-C9-N10: 120.0
- C8-C9-N13: 123.4

**FC(F)(F)O[C@@H](CCc1nnsn1)[C@H]1CCN1**

bond: length (Å)
- F1-C2: 1.342
- C2-F3: 1.322
- C2-F4: 1.340
- C2-O5: 1.332
- O5-C6: 1.453
- C6-C7: 1.521
- C7-C8: 1.529
- C8-C9: 1.494
- C9:N10: 1.373
- N10:N11: 1.295
- N11:S12: 1.652
- S12:N13: 1.615
- C6-C14: 1.511
- C14-C15: 1.540
- C15-C16: 1.540
- C16-N17: 1.482
- N13:C9: 1.321
- N17-C14: 1.474

angle: value (degrees)
- F1-C2-F3: 108.2
- F1-C2-F4: 106.2
- F1-C2-O5: 112.8
- F3-C2-F4: 108.1
- F3-C2-O5: 108.6
- F4-C2-O5: 112.8
- C2-O5-C6: 115.8
- O5-C6-C7: 110.0
- O5-C6-C14: 106.4
- C7-C6-C14: 114.8
- C6-C7-C8: 115.4
- C7-C8-C9: 114.7
- C8-C9-N10: 120.8
- C8-C9-N13: 122.9

**FC(F)(F)OC(F)(F)c1ccn[nH]1**

bond: length (Å)
- F1-C2: 1.328
- C2-F3: 1.326
- C2-F4: 1.316
- C2-O5: 1.362
- O5-C6: 1.399
- C6-F7: 1.337
- C6-F8: 1.340
- C6-C9: 1.487
- C9:C10: 1.374
- C10:C11: 1.407
- C11:N12: 1.330
- N12:N13: 1.338
- N13:C9: 1.352

angle: value (degrees)
- F1-C2-F3: 107.9
- F1-C2-F4: 108.4
- F1-C2-O5: 111.9
- F3-C2-F4: 109.1
- F3-C2-O5: 112.6
- F4-C2-O5: 106.9
- C2-O5-C6: 119.6
- O5-C6-F7: 108.8
- O5-C6-F8: 103.0
- O5-C6-C9: 116.1
- F7-C6-F8: 107.9
- F7-C6-C9: 110.1
- F8-C6-C9: 110.5
- C6-C9-C10: 131.3